## Computed electron affinities of radicals (isolated molecules, 298.15 K, ±0.02 eV)

radical: anion; electron affinity (eV)
- [CH2]C(=O)NC(C)F: [CH2-]C(=O)NC(C)F; 1.818
- CC(=O)[N]C(C)F: CC(=O)[N-]C(C)F; 3.053
- [O]C(=O)CC(=O)c1cccc(C(F)(F)F)c1: O=C([O-])CC(=O)c1cccc(C(F)(F)F)c1; 4.099
- O=C(O)[CH]C(=O)c1cccc(C(F)(F)F)c1: O=C(O)[CH-]C(=O)c1cccc(C(F)(F)F)c1; 3.659
- [NH]C(=O)CC=NCBr: [NH-]C(=O)CC=NCBr; 3.343
- [C]#Cc1cc(S)cc(CN)n1: [C-]#Cc1cc(S)cc(CN)n1; 3.561
- C#Cc1cc([S])cc(CN)n1: C#Cc1cc([S-])cc(CN)n1; 3.109
- C#Cc1cc(S)cc(C[NH])n1: C#Cc1cc(S)cc(C[NH-])n1; 1.267
- CN(C)COC(=O)[N]CC=O: CN(C)COC(=O)[N-]CC=O; 3.175
- CN(C)COC(=O)N[CH]C=O: CN(C)COC(=O)N[CH-]C=O; 1.815
- [O]c1cnc(C=O)cn1: O=Cc1cnc([O-])cn1; 3.691
- CCC1CCC[C]1C#N: CCC1CCC[C-]1C#N; 1.215
- CC=CC([O])C(C)(C)C: CC=CC([O-])C(C)(C)C; 2.156
- [O]C(=O)C(CCl)c1cccs1: O=C([O-])C(CCl)c1cccs1; 4.032